**Conformers of CC(=O)[C@@H]1C[C@@H]1S(N)(=O)=O (computed, isolated molecules, atoms numbered as in the SMILES, hydrogens last, ±0.1 kcal/mol)**

conformer	shape	energy above the lowest (kcal/mol)
1	C1-C2-C4-C5 -39°; C5-C6-S7-N8 -143°; C6-S7-N8-H18 -75°; hydrogen bond N8-H···O3 2.12 Å	0.00
2	C1-C2-C4-C5 -41°; C5-C6-S7-N8 -147°; C6-S7-N8-H18 77°; hydrogen bond N8-H···O3 2.17 Å	0.46
3	C1-C2-C4-C5 -173°; C5-C6-S7-N8 0°; C6-S7-N8-H18 -89°; hydrogen bond N8-H···O3 2.21 Å	1.24